Electron affinities of radicals, computed (isolated molecules, 298.15 K, ±0.6 kcal/mol):

| radical | anion | electron affinity (kcal/mol) |
| --- | --- | --- |
| CC(=O)[CH]Nc1cccc(N)c1 | CC(=O)[CH-]Nc1cccc(N)c1 | 33.9 |
| CC(=O)[CH]Nc1ccccc1 | CC(=O)[CH-]Nc1ccccc1 | 34.7 |
| CC(=O)[CH]Nc1cccc(OC(C)=O)c1 | CC(=O)[CH-]Nc1cccc(OC(C)=O)c1 | 37.2 |
| CC(=O)CNc1cccc([NH])c1 | CC(=O)CNc1cccc([NH-])c1 | 39.2 |
| CC(=O)[CH]Nc1cccc(S(C)(=O)=O)c1 | CC(=O)[CH-]Nc1cccc(S(C)(=O)=O)c1 | 43.8 |
| [CH2]C(=O)NCNc1cccc(-c2ccccc2)c1 | [CH2-]C(=O)NCNc1cccc(-c2ccccc2)c1 | 44.4 |
| CC(=O)[CH]Nc1cccc([N+](=O)[O-])c1 | CC(=O)[CH-]Nc1cccc([N+](=O)[O-])c1 | 44.7 |
| CC(=O)C[N]c1cccc(N)c1 | CC(=O)C[N-]c1cccc(N)c1 | 45.6 |
| [CH2]C(=O)Nc1cccc(NCC(C)=O)c1 | [CH2-]C(=O)Nc1cccc(NCC(C)=O)c1 | 46.2 |
| CC(=O)C[N]c1ccccc1 | CC(=O)C[N-]c1ccccc1 | 46.4 |
| [CH2]C(=O)NCNc1cccc(C#N)c1 | [CH2-]C(=O)NCNc1cccc(C#N)c1 | 49.5 |
| CC(=O)NC[N]c1cccc(-c2ccccc2)c1 | CC(=O)NC[N-]c1cccc(-c2ccccc2)c1 | 50.1 |
| CC(=O)C[N]c1cccc(NC(C)=O)c1 | CC(=O)C[N-]c1cccc(NC(C)=O)c1 | 50.4 |
| CC(=O)C[N]c1cccc(OC(C)=O)c1 | CC(=O)C[N-]c1cccc(OC(C)=O)c1 | 50.6 |
| [CH2]C(=O)Oc1cccc(NCC(C)=O)c1 | [CH2-]C(=O)Oc1cccc(NCC(C)=O)c1 | 52.0 |
| [CH2]C(=O)CNc1cccc(N)c1 | [CH2-]C(=O)CNc1cccc(N)c1 | 52.7 |
| [CH2]C(=O)CNc1ccccc1 | [CH2-]C(=O)CNc1ccccc1 | 53.4 |
| [CH2]S(=O)(=O)c1cccc(NCC(C)=O)c1 | [CH2-]S(=O)(=O)c1cccc(NCC(C)=O)c1 | 54.0 |
| [CH2]C(=O)CNc1cccc(NC(C)=O)c1 | [CH2-]C(=O)CNc1cccc(NC(C)=O)c1 | 54.1 |
| [CH2]C(=O)CNc1cccc(OC(C)=O)c1 | [CH2-]C(=O)CNc1cccc(OC(C)=O)c1 | 54.7 |
| CC(=O)C[N]c1cccc(S(C)(=O)=O)c1 | CC(=O)C[N-]c1cccc(S(C)(=O)=O)c1 | 59.0 |
| [CH2]C(=O)CNc1cccc(S(C)(=O)=O)c1 | [CH2-]C(=O)CNc1cccc(S(C)(=O)=O)c1 | 59.1 |
| CC(=O)NC[N]c1cccc(C#N)c1 | CC(=O)NC[N-]c1cccc(C#N)c1 | 59.4 |
| [CH2]C(=O)CNc1cccc([N+](=O)[O-])c1 | [CH2-]C(=O)CNc1cccc([N+](=O)[O-])c1 | 59.8 |
| CC(=O)C[N]c1cccc([N+](=O)[O-])c1 | CC(=O)C[N-]c1cccc([N+](=O)[O-])c1 | 60.9 |
| CC(=O)[N]CNc1cccc(-c2ccccc2)c1 | CC(=O)[N-]CNc1cccc(-c2ccccc2)c1 | 73.5 |
| CC(=O)[N]CNc1cccc(C#N)c1 | CC(=O)[N-]CNc1cccc(C#N)c1 | 79.0 |